# Computed effects of one substituent (gas phase, 298.15 K, from a machine-learned potential, ±0.02 eV)

## Bond dissociation enthalpy

substituent: molecule; product; bond dissociation enthalpy (eV)
- methoxy: C#CCC(=O)NCOC; C#C[CH2] + COCN[C]=O; 3.341
- tert-butyl: C#CCC(=O)NCC(C)(C)C; C#C[CH2] + CC(C)(C)CN[C]=O; 3.359
- phenyl: C#CCC(=O)NCc1ccccc1; C#C[CH2] + O=[C]NCc1ccccc1; 3.362
- methoxycarbonyl: C#CCC(=O)NCC(=O)OC; C#C[CH2] + COC(=O)CN[C]=O; 3.373
- acetamido: C#CCC(=O)NCNC(C)=O; C#C[CH2] + CC(=O)NCN[C]=O; 3.377
- chloro: C#CCC(=O)NCCl; C#C[CH2] + O=[C]NCCl; 3.396
- hydroxy: C#CCC(=O)NCO; C#C[CH2] + O=[C]NCO; 3.400
- trifluoromethyl: C#CCC(=O)NCC(F)(F)F; C#C[CH2] + O=[C]NCC(F)(F)F; 3.403

substituent: molecule; product; bond dissociation enthalpy (eV)
- amino: NCOCOCBr; NCOCO[CH]Br + [H]; 4.250
- acetoxy: CC(=O)OCOCOCBr; CC(=O)OCOCO[CH]Br + [H]; 4.255
- 4-pyridyl: BrCOCOCc1ccncc1; Br[CH]OCOCc1ccncc1 + [H]; 4.256
- H: COCOCBr; COCO[CH]Br + [H]; 4.259
- nitro: O=[N+]([O-])COCOCBr; O=[N+]([O-])COCO[CH]Br + [H]; 4.266
- acetamido: CC(=O)NCOCOCBr; CC(=O)NCOCO[CH]Br + [H]; 4.303
- chloromethyl: ClCCOCOCBr; ClCCOCO[CH]Br + [H]; 4.325

## Hydrolysis of the C(=O)-N bond with O

substituent: molecule; product; reaction enthalpy (eV)
- nitro: O=C(CCl)NC[N+](=O)[O-]; NC[N+](=O)[O-] + O=C(O)CCl; 0.294
- acetoxy: CC(=O)OCNC(=O)CCl; CC(=O)OCN + O=C(O)CCl; 0.352
- methoxycarbonyl: COC(=O)CNC(=O)CCl; COC(=O)CN + O=C(O)CCl; 0.413
- 4-pyridyl: O=C(CCl)NCc1ccncc1; NCc1ccncc1 + O=C(O)CCl; 0.428
- dimethylamino: CN(C)CNC(=O)CCl; CN(C)CN + O=C(O)CCl; 0.444
- H: CNC(=O)CCl; CN + O=C(O)CCl; 0.459
- ethyl: CCCNC(=O)CCl; CCCN + O=C(O)CCl; 0.476
- isopropyl: CC(C)CNC(=O)CCl; CC(C)CN + O=C(O)CCl; 0.496